## Reaction thermochemistry, calculated (gas phase, 298.15 K, ±0.03 eV)

reaction: type, heat of reaction (eV), Gibbs energy of reaction (eV)
N#CCC=NCCc1ccccc1 + [H][H] (hydrogen) → N#CCCNCCc1ccccc1: hydrogenation of the C=N bond, -0.943, -0.565
N#CCC=NCCc1ccccc1 + O[N+](=O)[O-] (nitric acid) → N#CCC=NCCc1ccccc1[N+](=O)[O-] + O (water): nitration of the aromatic ring with nitric acid, -1.256, -1.174
N#CCC=NCCc1ccccc1 + ClCl (chlorine) → N#CCC=NCC(Cl)c1ccccc1 + Cl (hydrogen chloride): chlorination of a saturated carbon, -1.250, -1.225
N#CCC=NCCc1ccccc1 + ClCl (chlorine) → N#CCC=NCCc1cccc(Cl)c1 + Cl (hydrogen chloride): chlorination of the aromatic ring, -1.289, -1.257
CC(=O)NC(CCC(=O)O)C[N+](=O)[O-] + CN (methylamine) → CNC(=O)CCC(C[N+](=O)[O-])NC(C)=O + O (water): condensation of the acid with methylamine, -0.270, -0.255
CC(=O)NC(CCC(=O)O)C[N+](=O)[O-] + ClCl (chlorine) → CC(=O)NC(CCC(=O)O)C(Cl)[N+](=O)[O-] + Cl (hydrogen chloride): chlorination of a saturated carbon, -1.038, -1.021
CC(=O)NC(CCC(=O)O)C[N+](=O)[O-] + CO (methanol) → COC(=O)CCC(C[N+](=O)[O-])NC(C)=O + O (water): esterification with methanol, -0.199, -0.145
CC(=O)NC(CCC(=O)O)C[N+](=O)[O-] → CCC(C[N+](=O)[O-])NC(C)=O + O=C=O (carbon dioxide): loss of carbon dioxide, -0.241, -0.737
COC(=O)C1(C)OCCO1 + ClCl (chlorine) → COC(=O)C1(CCl)OCCO1 + Cl (hydrogen chloride): chlorination of a saturated carbon, -1.122, -1.100
COC(=O)C1(C)OCCO1 + O (water) → CC1(C(=O)O)OCCO1 + CO (methanol): hydrolysis of the C(=O)-O bond, 0.231, 0.177
COC(=O)C1(C)OCCO1 + ClCl (chlorine) → CC1(C(=O)OCCl)OCCO1 + Cl (hydrogen chloride): chlorination of a saturated carbon, -1.188, -1.171
COC(=O)C1(C)OCCO1 + C (methane) → CC1(C)OCCO1 + COC=O (methyl formate): exchange of groups with methane, 0.157, 0.073